Acidities, computed (gas phase, 298.15 K, machine-learned potential, ±0.5 kcal/mol)

C=CC1CCN(CO)CC1

ion formed: atom | deprotonation enthalpy (kcal/mol)
- C=CC1CCN(C[O-])CC1: O | 369.1

C=CC1CCN(N)CC1

- C=CC1CCN([NH-])CC1: N | 390.2

C=CC1CCN(NC(C)=O)CC1

- C=CC1CCN([N-]C(C)=O)CC1: N | 357.1
- C=CC1CCN(NC([CH2-])=O)CC1: C | 372.6

C=CC1CCN(OC(C)=O)CC1

- C=CC1CCN(OC([CH2-])=O)CC1: C | 370.1